Distorted molecules, calculated positions (Å) and forces (eV/Å, ±0.009). Atoms in the order of the SMILES, hydrogens last

CC(=O)[C@@H](C=O)/C=C/C(F)F

Energy above the relaxed shape: 3.035 eV

atom x y z Fx Fy Fz
C1 -1.281 -2.659 1.238 -2.885 8.019 -10.049
C2 -0.258 -1.487 1.024 -4.076 -1.482 0.415
O3 0.672 -1.513 1.697 6.194 -0.332 3.585
C4 -0.459 -0.230 0.283 -1.317 -0.369 -5.779
C5 -1.518 0.616 0.778 -2.469 -1.295 6.742
O6 -2.095 0.340 1.903 1.740 1.041 -4.101
C7 0.784 0.535 -0.154 -0.994 1.303 -2.316
C8 0.922 1.263 -1.328 -3.022 -3.652 -0.663
C9 2.151 1.983 -1.700 -0.214 -1.046 4.822
F10 1.701 3.220 -1.796 0.472 2.460 -1.544
F11 2.822 1.514 -2.712 0.282 0.001 -2.080
H12 -0.988 -3.352 1.783 2.711 -5.718 5.327
H13 -1.302 -3.053 0.084 -0.692 0.466 2.644
H14 -2.206 -2.072 1.456 0.353 -1.306 0.034
H15 -0.990 -0.535 -0.735 0.958 0.396 1.331
H16 -1.814 1.496 0.287 -0.241 1.172 -1.051
H17 1.513 0.620 0.594 1.170 -0.024 0.821
H18 0.078 1.208 -2.215 2.093 0.139 2.414
H19 2.823 1.937 -0.813 -0.062 0.229 -0.549

N#C/C=C/C(=O)CCc1ccccc1

Energy above the relaxed shape: 0.294 eV

atom x y z Fx Fy Fz
N1 -1.597 -4.151 1.055 -0.006 0.019 -0.001
C2 -1.870 -3.028 0.971 0.005 -0.012 -0.001
C3 -2.220 -1.649 0.861 0.036 0.011 0.015
C4 -1.340 -0.669 1.103 -0.019 -0.044 -0.002
C5 -1.761 0.756 0.959 0.000 0.041 0.000
O6 -2.873 1.043 0.565 0.012 -0.015 0.001
C7 -0.739 1.820 1.279 0.002 -0.013 -0.002
C8 0.068 2.186 0.019 0.082 0.090 0.127
C9 0.803 1.000 -0.546 -1.177 -0.191 -1.190
C10 0.211 0.315 -1.664 5.928 -2.233 3.082
C11 0.918 -0.859 -2.091 -1.307 1.097 -0.150
C12 2.083 -1.308 -1.482 -0.166 0.237 0.063
C13 2.616 -0.598 -0.410 0.047 0.000 0.043
C14 1.980 0.547 0.053 -0.195 -0.117 -0.274
H15 -3.231 -1.404 0.564 -0.019 0.001 -0.003
H16 -0.321 -0.890 1.392 -0.010 0.008 -0.006
H17 -1.271 2.697 1.642 -0.014 0.013 0.010
H18 -0.060 1.465 2.056 0.004 -0.003 0.000
H19 -0.617 2.590 -0.727 0.005 -0.001 0.012
H20 0.772 2.977 0.280 -0.019 0.015 0.015
H21 -0.628 0.630 -2.097 -3.186 1.192 -1.656
H22 0.500 -1.403 -2.927 0.097 -0.138 -0.038
H23 2.575 -2.201 -1.840 -0.046 0.015 -0.023
H24 3.528 -0.937 0.064 -0.014 0.006 -0.010
H25 2.400 1.097 0.886 -0.040 0.021 -0.011

O=[N+]([O-])/C(COc1ccccc1)=N\O

Energy above the relaxed shape: 0.389 eV

atom x y z Fx Fy Fz
O1 2.114 -2.464 -2.084 -0.796 0.887 1.761
N2 1.571 -2.077 -1.021 -1.063 -2.366 -0.436
O3 0.734 -2.739 -0.348 1.707 1.466 -1.307
C4 1.924 -0.754 -0.526 1.328 0.127 1.461
C5 1.456 0.409 -1.323 -0.935 0.002 0.143
O6 0.052 0.289 -1.568 0.199 0.220 0.280
C7 -0.826 0.558 -0.518 1.827 -0.110 -0.744
C8 -2.138 0.399 -0.811 -0.392 -0.531 -1.682
C9 -3.073 0.660 0.140 -0.992 0.363 1.229
C10 -2.720 1.096 1.402 2.053 0.242 0.510
C11 -1.321 1.251 1.688 -2.948 0.241 1.381
C12 -0.412 0.973 0.732 1.882 0.034 -0.325
N13 2.687 -0.605 0.508 -0.724 -0.556 -0.834
O14 3.094 -1.822 1.060 -1.631 -0.288 -2.265
H15 1.707 1.353 -0.816 0.070 -0.390 -0.203
H16 1.924 0.342 -2.296 0.004 0.213 -0.212
H17 -2.409 0.077 -1.816 0.020 0.058 0.331
H18 -4.106 0.532 -0.068 -0.682 -0.111 -0.309
H19 -3.428 1.320 2.181 -0.251 -0.053 -0.068
H20 -1.037 1.573 2.696 0.058 -0.124 -0.547
H21 0.640 1.089 0.971 -0.168 -0.077 -0.116
H22 3.613 -1.556 1.769 1.433 0.752 1.951

C#C[C@H]1CC[C@@H](C(C)C)CC1

Energy above the relaxed shape: 0.442 eV

atom x y z Fx Fy Fz
C1 -2.904 -0.569 -2.205 -0.352 -0.238 -0.175
C2 -2.204 0.371 -1.910 -0.383 -0.219 -0.100
C3 -1.331 1.475 -1.509 1.252 -2.545 0.865
C4 -1.471 1.770 -0.031 0.260 0.635 0.663
C5 -0.941 0.650 0.877 -1.005 -0.267 -0.602
C6 0.497 0.323 0.539 -0.681 -2.347 0.373
C7 1.079 -0.762 1.494 -0.767 -0.194 0.117
C8 0.422 -2.175 1.341 0.045 2.040 -0.779
C9 2.595 -0.847 1.379 -0.602 -2.525 0.616
C10 0.665 -0.024 -0.932 -2.376 -0.296 0.238
C11 0.124 1.094 -1.820 1.331 0.699 -0.207
H12 -3.572 -1.366 -2.499 0.481 0.478 0.210
H13 -1.555 2.318 -2.051 -0.729 1.986 -1.327
H14 -0.888 2.684 0.180 -0.178 -0.194 -0.086
H15 -2.514 2.017 0.142 -0.126 -0.091 0.382
H16 -1.044 0.921 1.931 0.025 0.060 -0.105
H17 -1.582 -0.239 0.705 0.345 0.330 0.160
H18 1.076 1.156 0.737 1.223 2.091 0.334
H19 0.858 -0.428 2.525 0.001 0.011 -0.347
H20 -0.664 -2.117 1.421 0.107 -0.070 0.052
H21 0.681 -2.561 0.365 0.016 -0.342 -0.202
H22 0.814 -2.794 2.097 0.364 -0.949 0.848
H23 3.050 0.086 1.501 0.736 1.439 0.320
H24 2.889 -1.247 0.407 0.068 -0.081 0.069
H25 2.954 -1.565 2.181 -0.118 0.883 -0.987
H26 0.086 -0.946 -1.154 0.308 0.384 0.117
H27 1.672 -0.234 -1.115 1.584 -0.189 -0.593
H28 0.773 1.994 -1.651 -0.593 -0.498 -0.084
H29 0.262 0.839 -2.880 -0.239 0.007 0.230

CC(=N)OCCC(C)=O

Energy above the relaxed shape: 0.164 eV

atom x y z Fx Fy Fz
C1 0.021 3.446 0.219 -0.029 -0.013 -0.015
C2 -0.235 2.062 -0.294 -0.017 0.036 0.001
N3 -1.330 1.562 -0.699 -0.015 -0.015 -0.001
O4 0.902 1.344 -0.280 0.082 -0.111 -0.031
C5 0.824 0.003 -0.784 2.325 -0.538 -0.484
C6 0.247 -0.933 0.256 0.115 0.003 -0.018
C7 0.287 -2.374 -0.191 0.026 -0.039 -0.045
C8 -0.335 -3.382 0.740 -0.027 0.024 0.018
O9 0.791 -2.700 -1.245 -0.019 -0.002 0.024
H10 0.390 3.394 1.242 0.008 0.004 0.012
H11 -0.888 4.040 0.193 0.013 -0.005 0.002
H12 0.788 3.926 -0.385 0.006 0.006 -0.003
H13 -2.065 2.259 -0.648 0.005 -0.003 -0.004
H14 0.224 -0.012 -1.690 0.088 -0.013 -0.027
H15 1.949 -0.296 -1.049 -2.560 0.666 0.591
H16 0.806 -0.848 1.193 -0.008 -0.001 -0.002
H17 -0.785 -0.660 0.477 -0.012 0.018 -0.011
H18 -0.176 -4.386 0.359 0.005 -0.009 -0.007
H19 -1.405 -3.186 0.825 0.016 -0.003 -0.001
H20 0.090 -3.287 1.738 -0.002 -0.003 0.001

C=C[C@@H](OC/C=C/CC(=O)O)[C@H]1CO1

Energy above the relaxed shape: 5.653 eV

atom x y z Fx Fy Fz
C1 0.345 -0.110 3.877 0.796 -11.771 4.680
C2 0.629 -1.121 3.034 -1.261 2.093 -0.982
C3 0.770 -0.998 1.511 -1.271 3.724 3.362
O4 -0.022 -1.907 0.869 -0.032 -0.013 2.255
C5 0.159 -2.022 -0.460 -0.161 -2.998 -3.896
C6 -0.838 -1.211 -1.249 4.191 -1.731 1.314
C7 -0.413 -0.538 -2.256 0.305 4.069 -3.928
C8 -1.419 0.411 -3.058 2.552 0.440 3.133
C9 -1.191 1.946 -2.818 -9.368 -0.104 -12.782
O10 -1.814 2.796 -3.716 2.631 -4.492 4.179
O11 -0.500 2.440 -2.018 7.253 0.329 9.611
C12 0.447 0.553 1.248 -4.333 -2.319 -3.218
C13 1.390 1.639 1.208 -5.239 0.958 -2.726
O14 0.979 0.923 -0.106 0.644 0.881 2.142
H15 0.114 -0.519 4.986 0.698 1.545 -2.564
H16 0.214 0.765 3.665 -1.241 9.609 -2.199
H17 0.554 -2.071 3.418 0.258 -2.195 0.659
H18 1.798 -1.069 1.400 2.171 -0.637 -1.358
H19 1.200 -1.861 -0.852 -0.748 0.224 0.720
H20 -0.055 -3.159 -0.765 0.394 2.105 0.879
H21 -1.789 -1.309 -0.972 -3.753 -0.118 0.962
H22 0.703 -0.410 -2.544 -2.011 -0.464 0.637
H23 -1.436 0.194 -4.049 1.135 0.026 -3.285
H24 -2.430 0.166 -2.940 -1.638 -0.185 1.550
H25 -0.082 1.664 -1.346 -0.694 2.507 -1.495
H26 -0.790 0.766 1.166 3.498 -0.486 0.905
H27 0.868 2.634 1.186 1.474 -0.892 0.470
H28 2.308 1.395 1.505 3.751 -0.106 0.972

FCc1c[nH]c2ccccc12

Energy above the relaxed shape: 0.320 eV

atom x y z Fx Fy Fz
F1 -0.721 3.241 -0.207 -0.028 0.290 0.304
C2 -0.286 2.429 -1.228 -1.305 -0.214 -1.584
C3 -0.554 1.006 -0.946 0.871 -0.014 0.917
C4 -1.512 0.233 -1.511 2.378 -2.149 2.867
N5 -1.426 -1.055 -0.948 0.944 1.967 0.418
C6 -0.440 -1.080 0.031 0.269 0.075 -0.846
C7 0.049 -2.139 0.808 -0.620 0.983 -0.453
C8 1.073 -1.856 1.677 0.061 -0.985 0.932
C9 1.606 -0.580 1.781 0.912 1.023 -0.411
C10 1.209 0.447 0.923 0.016 0.052 0.597
C11 0.172 0.195 0.039 -1.244 0.074 -0.776
H12 -0.826 2.715 -2.174 0.412 -0.076 0.914
H13 0.752 2.602 -1.395 0.892 0.266 0.089
H14 -2.193 0.433 -2.222 -2.149 0.685 -2.228
H15 -2.007 -1.796 -1.176 -1.025 -1.295 -0.384
H16 -0.418 -3.089 0.771 -0.213 -0.813 -0.023
H17 1.411 -2.661 2.348 -0.035 0.551 -0.402
H18 2.428 -0.367 2.457 -0.207 -0.201 0.061
H19 1.632 1.445 0.997 0.069 -0.218 0.008

CC(=O)CCCCC(C)=O

Energy above the relaxed shape: 1.033 eV

atom x y z Fx Fy Fz
C1 1.615 -2.061 0.831 1.989 2.062 -0.192
C2 0.327 -1.605 0.227 1.956 0.360 0.064
O3 0.251 -1.510 -0.960 -0.438 -0.042 -2.356
C4 -0.716 -1.146 1.099 -0.133 -0.232 3.935
C5 -1.868 -0.417 0.566 -0.630 0.902 -2.432
C6 -1.716 1.067 0.388 1.546 1.676 -1.180
C7 -0.777 1.424 -0.790 0.909 1.248 -0.462
C8 0.757 1.403 -0.494 -0.119 -0.964 0.422
C9 1.741 1.344 -1.712 -3.372 3.071 1.178
O10 1.169 1.297 0.658 -0.248 0.388 -1.113
H11 1.492 -2.718 1.663 0.043 -0.268 0.704
H12 2.259 -2.511 0.056 -0.495 0.044 0.374
H13 2.198 -1.061 1.150 -1.401 -2.174 -0.371
H14 -1.049 -2.083 1.594 -0.073 0.325 -0.055
H15 -0.272 -0.549 1.973 -0.324 -0.833 -1.216
H16 -2.682 -0.463 1.198 -1.701 -0.822 1.638
H17 -2.223 -0.819 -0.409 0.369 -0.015 0.551
H18 -1.274 1.594 1.247 -0.325 -0.455 0.152
H19 -2.668 1.568 0.159 0.085 -0.450 0.209
H20 -0.957 0.764 -1.650 0.054 0.267 0.123
H21 -0.923 2.498 -1.141 -0.138 -1.164 0.308
H22 1.426 2.119 -2.444 0.225 -0.480 0.353
H23 2.680 1.575 -1.345 1.975 -0.137 0.423
H24 1.536 0.424 -2.119 0.244 -2.309 -1.058